Conformers, computed (isolated molecules, atoms numbered as in the SMILES, hydrogens last, ±0.4 kJ/mol)

**C=CCCC(=O)c1ccncc1**

conformer: shape, ΔE (kJ/mol)
- 1: C1-C2-C3-C4 117°; C2-C3-C4-C5 179°; C3-C4-C5-O6 -2°; C4-C5-C7-C8 -180°, 0.00
- 2: C1-C2-C3-C4 114°; C2-C3-C4-C5 69°; C3-C4-C5-O6 8°; C4-C5-C7-C8 -3°, 0.05
- 3: C1-C2-C3-C4 0°; C2-C3-C4-C5 -180°; C3-C4-C5-O6 0°; C4-C5-C7-C8 0°, 0.58
- 4: C1-C2-C3-C4 -112°; C2-C3-C4-C5 75°; C3-C4-C5-O6 14°; C4-C5-C7-C8 173°, 2.44
- 5: C1-C2-C3-C4 0°; C2-C3-C4-C5 73°; C3-C4-C5-O6 19°; C4-C5-C7-C8 170°, 3.28

**CN(CC=O)C(=O)Cc1cccs1**

- 1: C1-N2-C3-C4 77°; N2-C3-C4-O5 -2°; C1-N2-C6-O7 -170°; N2-C6-C8-C9 75°; C6-C8-C9-C10 -131°, 0.00
- 2: C1-N2-C3-C4 77°; N2-C3-C4-O5 -162°; C1-N2-C6-O7 4°; N2-C6-C8-C9 71°; C6-C8-C9-C10 -124°, 1.70
- 3: C1-N2-C3-C4 -82°; N2-C3-C4-O5 -6°; C1-N2-C6-O7 -9°; N2-C6-C8-C9 71°; C6-C8-C9-C10 32°, 2.58
- 4: C1-N2-C3-C4 78°; N2-C3-C4-O5 -146°; C1-N2-C6-O7 -169°; N2-C6-C8-C9 -75°; C6-C8-C9-C10 130°, 3.33
- 5: C1-N2-C3-C4 86°; N2-C3-C4-O5 -133°; C1-N2-C6-O7 179°; N2-C6-C8-C9 68°; C6-C8-C9-C10 -133°, 4.96